## Computed enthalpies of isomers (gas phase, 298.15 K, ±1 kJ/mol)

### C6H7NO2

isomer	enthalpy above the lowest of these (kJ/mol)
C#C[C@H]1C[C@H](N)C(=O)O1	0.0
C#C[C@H]1C[C@@H](N)C(=O)O1	1.2

### C14H15N3O3

isomer	enthalpy above the lowest of these (kJ/mol)
COC(=O)[C@H]1C[C@@H]1Nc1ccnc2c(OC)cncc12	0.0
COC(=O)[C@H]1C[C@H]1Nc1ccnc2c(OC)cncc12	0.7